Geometry and vibrations (calculated, isolated molecules, Å, at the energy minimum)

**C#C[C@H]1CCC[C@H](C(=O)OC)C1, C10H14O2**

26
C10H14O2
H 3.07 1.00 3.49
O 1.67 0.61 2.10
C -1.40 -0.03 0.20
C 0.10 0.15 0.40
H 0.41 1.13 0.03
H 1.96 -0.77 -0.22
H 1.40 1.06 4.11
H -1.16 3.39 -2.74
O -0.23 -0.41 2.73
C -0.96 -1.07 -2.06
C -1.53 1.33 -1.87
H -2.82 -0.22 -1.39
C 0.45 0.08 1.86
H -1.95 0.74 0.73
H -1.21 -1.02 -3.12
H 0.64 -1.91 0.06
H 0.86 0.05 -2.28
C 2.09 0.53 3.46
C 0.89 -0.93 -0.36
C 0.54 -0.90 -1.85
H 1.08 -1.69 -2.37
C -1.76 -0.00 -1.30
H -1.27 -2.05 -1.69
C -1.33 2.42 -2.33
H -1.70 -0.99 0.61
H 2.15 -0.50 3.78

Frequencies (harmonic, cm-1): 24, 66, 106, 124, 146, 157, 212, 246, 284, 298, 325, 367, 392, 462, 492, 556, 641, 647, 651, 715, 771, 793, 824, 874, 898, 917, 938, 982, 1014, 1054, 1060, 1084, 1117, 1148, 1167, 1186, 1207, 1214, 1225, 1264, 1298, 1312, 1335, 1349, 1365, 1376, 1383, 1398, 1420, 1479, 1486, 1490, 1495, 1496, 1508, 1509, 1790, 2166, 3020, 3032, 3038, 3048, 3056, 3060, 3065, 3086, 3093, 3096, 3105, 3146, 3179, 3462
Zero-point energy: 584.9 kJ/mol
Entropy at 298.15 K (vibrations below 60 cm^-1 counted as 60): 453.0 J/(mol K)
Rotational constants (GHz): 1.719, 0.540, 0.510

**C#C[C@H]1CCC[C@@H](C(=O)OC)C1, C10H14O2**

26
C10H14O2
H -0.78 2.36 -1.14
C -1.71 0.59 -0.36
C 1.04 0.27 -1.40
H 2.53 -1.53 3.10
C -3.57 1.92 1.02
H 0.26 1.30 -3.12
H 3.18 -2.70 1.94
H -2.02 1.70 -2.19
C -0.55 0.18 0.56
H -4.30 2.45 1.57
C -0.11 0.68 -2.31
O 1.28 -1.97 1.50
C 0.53 -0.57 -0.23
C 2.28 -2.36 2.45
H -0.92 -0.44 1.37
H 1.84 -3.17 3.02
H -0.11 1.08 1.00
H 1.53 1.16 -0.99
H -0.55 -0.21 -2.77
H -2.16 -0.32 -0.77
O 2.73 -0.43 0.76
C -2.74 1.31 0.39
C -1.19 1.43 -1.54
H 0.09 -1.50 -0.61
C 1.65 -0.96 0.70
H 1.79 -0.28 -1.95

Frequencies (harmonic, cm-1): 24, 78, 106, 114, 142, 158, 206, 242, 281, 306, 324, 360, 405, 469, 492, 513, 524, 646, 649, 717, 768, 804, 852, 882, 905, 921, 955, 966, 1040, 1060, 1071, 1089, 1120, 1142, 1169, 1186, 1205, 1221, 1247, 1274, 1291, 1307, 1331, 1348, 1354, 1370, 1384, 1398, 1416, 1479, 1490, 1492, 1496, 1497, 1509, 1510, 1792, 2171, 3013, 3022, 3031, 3037, 3042, 3049, 3065, 3084, 3093, 3097, 3105, 3146, 3179, 3463
Zero-point energy: 584.3 kJ/mol
Entropy at 298.15 K (vibrations below 60 cm^-1 counted as 60): 454.8 J/(mol K)
Rotational constants (GHz): 1.537, 0.547, 0.433

**CN(C)[C@H]1CC[C@H]1C(F)F, C7H13F2N**

23
C7H13F2N
H -1.73 0.31 1.08
C -0.64 1.96 -1.15
H 1.40 -0.57 -1.85
H -1.49 2.10 -0.48
H 1.54 -1.49 0.80
H 0.67 -0.42 2.86
C 0.31 0.36 0.33
C -0.10 -0.70 2.15
F -0.47 -3.24 0.81
C -0.73 0.53 1.45
C 1.00 0.43 -1.95
H 1.80 1.16 -1.75
H 1.21 0.94 0.58
H 0.65 0.57 -2.97
H -1.35 -1.74 -0.16
N -0.12 0.61 -1.03
C 0.52 -1.11 0.79
H -0.74 1.47 1.99
H -0.77 -1.42 2.61
H -0.98 2.12 -2.17
H 0.12 2.72 -0.91
F 0.23 -2.48 -1.10
C -0.35 -2.10 0.07

Frequencies (harmonic, cm-1): 75, 98, 125, 164, 215, 245, 256, 274, 345, 355, 413, 436, 489, 565, 592, 676, 764, 900, 918, 938, 958, 992, 1031, 1070, 1083, 1115, 1120, 1127, 1130, 1172, 1204, 1209, 1250, 1253, 1270, 1276, 1300, 1322, 1335, 1373, 1386, 1443, 1458, 1474, 1491, 1496, 1502, 1511, 1511, 1519, 2924, 2939, 2946, 3067, 3083, 3085, 3089, 3099, 3118, 3129, 3131, 3147, 3150
Zero-point energy: 521.2 kJ/mol
Entropy at 298.15 K (vibrations below 60 cm^-1 counted as 60): 412.5 J/(mol K)
Rotational constants (GHz): 1.894, 1.048, 0.766

**CN(C)[C@H]1CC[C@@H]1C(F)F, C7H13F2N**

23
C7H13F2N
C 1.15 -1.52 -1.43
H 0.93 2.02 0.71
C -1.15 -1.37 1.23
H 1.40 1.07 -2.17
C 0.54 1.70 -0.25
C 1.17 -0.33 -0.52
H -1.93 -1.58 0.47
H -1.55 -1.60 2.21
H -0.03 2.51 -0.70
H -2.17 0.68 2.51
F 2.41 -1.81 -1.84
H -0.31 -2.04 1.05
C -1.80 0.90 1.51
F 0.43 -1.24 -2.56
C -0.16 0.34 -0.11
H -2.64 0.80 0.80
N -0.70 0.01 1.19
H 0.73 -2.42 -0.99
H 2.66 1.31 -0.94
C 1.63 1.02 -1.11
H 1.74 -0.59 0.38
H -0.91 0.20 -0.91
H -1.45 1.93 1.49

Frequencies (harmonic, cm-1): 55, 75, 105, 167, 181, 245, 263, 272, 317, 330, 375, 472, 517, 545, 596, 703, 802, 827, 921, 942, 969, 995, 1047, 1065, 1074, 1109, 1124, 1132, 1134, 1185, 1194, 1227, 1243, 1253, 1265, 1271, 1302, 1320, 1366, 1384, 1411, 1429, 1441, 1471, 1487, 1494, 1502, 1508, 1511, 1519, 2939, 2941, 2947, 3070, 3080, 3082, 3085, 3089, 3096, 3124, 3129, 3132, 3152
Zero-point energy: 520.4 kJ/mol
Entropy at 298.15 K (vibrations below 60 cm^-1 counted as 60): 420.5 J/(mol K)
Rotational constants (GHz): 2.145, 0.859, 0.718

**N#CC/C=C\[C@H](Cl)C=O, C6H6ClNO**

15
C6H6ClNO
H -1.50 0.61 -0.57
C 0.28 1.16 0.52
C 1.41 -0.68 -0.86
C 0.23 -0.91 -1.69
H 2.31 1.05 0.14
C -1.37 -0.70 1.08
N -0.72 -1.07 -2.33
Cl -2.23 1.81 1.30
C 1.35 0.58 -0.04
O -0.48 -1.45 1.38
H 1.54 -1.54 -0.21
H 2.28 -0.64 -1.53
H 0.44 2.05 1.11
C -1.13 0.67 0.46
H -2.43 -0.95 1.23

Frequencies (harmonic, cm-1): 44, 62, 109, 130, 176, 225, 284, 324, 353, 417, 479, 581, 680, 719, 844, 862, 910, 949, 979, 995, 1028, 1113, 1223, 1254, 1274, 1297, 1364, 1395, 1430, 1462, 1702, 1783, 2299, 2985, 3062, 3084, 3108, 3176, 3198
Zero-point energy: 283.3 kJ/mol
Entropy at 298.15 K (vibrations below 60 cm^-1 counted as 60): 408.4 J/(mol K)
Rotational constants (GHz): 2.127, 0.906, 0.877

**CON[C@H](Cl)C(=O)O, C3H6ClNO3**

14
C3H6ClNO3
N -0.48 0.33 -0.16
H -0.74 2.86 -0.50
H -1.46 0.10 -0.31
Cl 0.19 -1.94 -1.52
H 0.95 2.45 -0.10
O 0.70 -2.39 1.68
H 0.52 2.93 -1.76
C 0.18 2.41 -0.87
C -0.27 -1.68 1.08
O -1.42 -1.71 1.39
O -0.05 1.07 -1.28
C 0.28 -0.86 -0.06
H 1.33 -0.63 0.06
H 0.27 -2.92 2.36

Frequencies (harmonic, cm-1): 42, 66, 101, 152, 181, 235, 299, 374, 410, 544, 586, 657, 672, 792, 879, 931, 1002, 1126, 1169, 1182, 1204, 1229, 1277, 1306, 1421, 1466, 1488, 1497, 1517, 1828, 3033, 3107, 3151, 3164, 3490, 3764
Zero-point energy: 271.2 kJ/mol
Entropy at 298.15 K (vibrations below 60 cm^-1 counted as 60): 397.7 J/(mol K)
Rotational constants (GHz): 2.410, 1.125, 0.891